Computed positions (Å), relaxed molecules. Atoms in the order of the SMILES, hydrogens last

**O=[N+]([O-])C1=CC1**

atom x y z
O1 -0.772 2.166 0.914
N2 -0.254 1.086 1.160
O3 0.121 0.698 2.257
C4 -0.070 0.189 0.062
C5 -0.225 -0.006 -1.201
C6 0.422 -1.132 -0.379
H7 -0.547 0.316 -2.172
H8 1.488 -1.296 -0.477
H9 -0.163 -2.017 -0.164

Bonds of each atom but hydrogen, with their lengths:
O1: N2 1.223
N2: O1 1.223, O3 1.223, C4 1.430
O3: N2 1.223
C4: N2 1.430, C5 1.287, C6 1.477
C5: C4 1.287, C6 1.537, H7 1.072
C6: C4 1.477, C5 1.537, H8 1.083, H9 1.082

**CC(=O)SCC(C)(C)C**

atom x y z
C1 -3.328 -0.723 1.724
C2 -2.036 -0.965 0.989
O3 -1.935 -1.733 0.064
S4 -0.679 -0.034 1.655
C5 0.673 -0.619 0.610
C6 1.087 0.328 -0.523
C7 2.234 -0.354 -1.270
C8 1.571 1.657 0.047
C9 -0.073 0.564 -1.485
H10 -4.148 -0.741 1.011
H11 -3.472 -1.533 2.438
H12 -3.316 0.221 2.265
H13 1.517 -0.791 1.279
H14 0.340 -1.577 0.208
H15 1.911 -1.306 -1.693
H16 2.581 0.278 -2.087
H17 3.078 -0.543 -0.605
H18 0.774 2.165 0.590
H19 1.904 2.315 -0.757
H20 2.410 1.507 0.730
H21 -0.438 -0.376 -1.897
H22 0.250 1.204 -2.307
H23 -0.905 1.058 -0.981

Bonds of each atom but hydrogen, with their lengths:
C1: C2 1.506, H10 1.087, H11 1.089, H12 1.088
C2: C1 1.506, O3 1.207, S4 1.775
O3: C2 1.207
S4: C2 1.775, C5 1.806
C5: S4 1.806, C6 1.534, H13 1.091, H14 1.091
C6: C5 1.534, C7 1.529, C8 1.525, C9 1.525
C7: C6 1.529, H15 1.091, H16 1.090, H17 1.091
C8: C6 1.525, H18 1.090, H19 1.091, H20 1.092
C9: C6 1.525, H21 1.089, H22 1.091, H23 1.091

**C=C[C@H](CCO)O/C=C/CC(=O)O**

atom x y z
C1 -1.792 -0.371 1.904
C2 -1.551 0.594 1.020
C3 -0.188 1.139 0.729
C4 -0.043 2.573 1.215
C5 1.315 3.190 0.907
O6 1.450 3.588 -0.444
O7 0.057 1.156 -0.688
C8 0.312 -0.031 -1.300
C9 0.421 -1.239 -0.746
C10 0.736 -2.438 -1.580
C11 -0.206 -3.584 -1.314
O12 -0.928 -3.697 -0.360
O13 -0.122 -4.523 -2.280
H14 -2.797 -0.708 2.114
H15 -0.986 -0.857 2.439
H16 -2.365 1.065 0.480
H17 0.578 0.518 1.205
H18 -0.827 3.192 0.773
H19 -0.200 2.560 2.294
H20 1.449 4.091 1.502
H21 2.108 2.488 1.188
H22 1.148 2.847 -0.976
H23 0.439 0.118 -2.364
H24 0.259 -1.404 0.307
H25 1.738 -2.822 -1.364
H26 0.720 -2.210 -2.645
H27 -0.723 -5.232 -2.019

Bonds of each atom but hydrogen, with their lengths:
C1: C2 1.331, H14 1.081, H15 1.083
C2: C1 1.331, C3 1.496, H16 1.084
C3: C2 1.496, C4 1.521, O7 1.438, H17 1.095
C4: C3 1.521, C5 1.523, H18 1.092, H19 1.090
C5: C4 1.523, O6 1.415, H20 1.088, H21 1.096
O6: C5 1.415, H22 0.961
O7: C3 1.438, C8 1.360
C8: O7 1.360, C9 1.333, H23 1.082
C9: C8 1.333, C10 1.494, H24 1.078
C10: C9 1.494, C11 1.507, H25 1.095, H26 1.089
C11: C10 1.507, O12 1.202, O13 1.350
O12: C11 1.202
O13: C11 1.350, H27 0.965

**C[Si](C)(C)/C=C\C=N\F**

atom x y z
C1 0.147 -1.820 0.703
Si2 0.628 -0.396 -0.405
C3 -0.544 -0.281 -1.856
C4 2.371 -0.639 -1.022
C5 0.633 1.216 0.562
C6 -0.385 1.822 1.199
C7 -1.734 1.286 1.237
N8 -2.628 1.946 1.871
F9 -3.846 1.245 1.777
H10 -0.878 -1.736 1.066
H11 0.803 -1.874 1.572
H12 0.229 -2.763 0.162
H13 -0.485 -1.187 -2.461
H14 -0.291 0.565 -2.495
H15 -1.581 -0.161 -1.543
H16 2.680 0.189 -1.662
H17 3.077 -0.702 -0.193
H18 2.457 -1.558 -1.603
H19 1.586 1.737 0.621
H20 -0.248 2.760 1.724
H21 -1.992 0.354 0.748

Bonds of each atom but hydrogen, with their lengths:
C1: Si2 1.867, H10 1.091, H11 1.090, H12 1.090
Si2: C1 1.867, C3 1.869, C4 1.865, C5 1.880
C3: Si2 1.869, H13 1.091, H14 1.090, H15 1.090
C4: Si2 1.865, H16 1.091, H17 1.091, H18 1.091
C5: Si2 1.880, C6 1.345, H19 1.088
C6: C5 1.345, C7 1.452, H20 1.084
C7: C6 1.452, N8 1.279, H21 1.084
N8: C7 1.279, F9 1.408
F9: N8 1.408

**Cl[SiH2]CCc1ccccc1**

atom x y z
Cl1 -2.147 -0.963 -2.721
Si2 -2.397 0.223 -1.058
C3 -2.011 -0.784 0.460
C4 -0.636 -1.474 0.459
C5 0.496 -0.489 0.338
C6 1.166 -0.312 -0.871
C7 2.177 0.637 -0.993
C8 2.534 1.420 0.099
C9 1.875 1.248 1.313
C10 0.864 0.302 1.428
H11 -1.518 1.391 -1.215
H12 -3.804 0.654 -1.038
H13 -2.089 -0.112 1.321
H14 -2.801 -1.530 0.574
H15 -0.588 -2.182 -0.369
H16 -0.525 -2.049 1.379
H17 0.889 -0.917 -1.724
H18 2.685 0.762 -1.938
H19 3.322 2.154 0.008
H20 2.151 1.848 2.169
H21 0.358 0.170 2.377

Bonds of each atom but hydrogen, with their lengths:
Cl1: Si2 2.058
Si2: Cl1 2.058, C3 1.862, H11 1.470, H12 1.472
C3: Si2 1.862, C4 1.538, H13 1.095, H14 1.093
C4: C3 1.538, C5 1.505, H15 1.090, H16 1.091
C5: C4 1.505, C6 1.394, C10 1.396
C6: C5 1.394, C7 1.392, H17 1.082
C7: C6 1.392, C8 1.390, H18 1.080
C8: C7 1.390, C9 1.392, H19 1.081
C9: C8 1.392, C10 1.389, H20 1.081
C10: C5 1.396, C9 1.389, H21 1.084

**COC/C=C/c1cccs1**

atom x y z
C1 -2.306 -2.102 2.378
O2 -1.396 -1.404 1.562
C3 -2.038 -0.396 0.823
C4 -1.059 0.329 -0.037
C5 0.246 0.044 -0.092
C6 1.224 0.728 -0.920
C7 2.566 0.450 -0.993
C8 3.265 1.294 -1.898
C9 2.443 2.201 -2.500
S10 0.821 2.036 -1.971
H11 -1.743 -2.856 2.920
H12 -3.078 -2.593 1.777
H13 -2.792 -1.431 3.093
H14 -2.529 0.315 1.504
H15 -2.830 -0.831 0.198
H16 -1.474 1.128 -0.641
H17 0.630 -0.760 0.522
H18 3.027 -0.334 -0.412
H19 4.325 1.230 -2.091
H20 2.699 2.956 -3.223

Bonds of each atom but hydrogen, with their lengths:
C1: O2 1.408, H11 1.086, H12 1.095, H13 1.094
O2: C1 1.408, C3 1.405
C3: O2 1.405, C4 1.491, H14 1.100, H15 1.099
C4: C3 1.491, C5 1.337, H16 1.084
C5: C4 1.337, C6 1.453, H17 1.082
C6: C5 1.453, C7 1.372, S10 1.726
C7: C6 1.372, C8 1.421, H18 1.079
C8: C7 1.421, C9 1.364, H19 1.079
C9: C8 1.364, S10 1.714, H20 1.076
S10: C6 1.726, C9 1.714

**COC/C=C/[C@H](C=O)c1ccc(Cl)cc1**

atom x y z
C1 -0.727 -4.240 1.194
O2 -1.189 -3.417 2.245
C3 -0.536 -2.162 2.266
C4 -0.946 -1.288 1.120
C5 -0.094 -0.803 0.219
C6 -0.498 0.088 -0.916
C7 -0.108 -0.496 -2.262
O8 0.527 -1.510 -2.408
C9 0.107 1.473 -0.799
C10 -0.673 2.562 -0.420
C11 -0.115 3.827 -0.280
C12 1.240 3.998 -0.527
Cl13 1.944 5.569 -0.356
C14 2.040 2.928 -0.908
C15 1.466 1.671 -1.043
H16 -1.272 -5.177 1.265
H17 0.345 -4.438 1.296
H18 -0.906 -3.789 0.216
H19 -0.821 -1.703 3.213
H20 0.551 -2.297 2.260
H21 -2.006 -1.068 1.041
H22 0.962 -1.043 0.291
H23 -1.587 0.195 -0.927
H24 -0.434 0.100 -3.133
H25 -1.728 2.423 -0.223
H26 -0.720 4.671 0.016
H27 3.091 3.084 -1.098
H28 2.089 0.836 -1.340

Bonds of each atom but hydrogen, with their lengths:
C1: O2 1.413, H16 1.086, H17 1.095, H18 1.092
O2: C1 1.413, C3 1.415
C3: O2 1.415, C4 1.498, H19 1.090, H20 1.095
C4: C3 1.498, C5 1.332, H21 1.085
C5: C4 1.332, C6 1.498, H22 1.085
C6: C5 1.498, C7 1.518, C9 1.516, H23 1.094
C7: C6 1.518, O8 1.205, H24 1.105
O8: C7 1.205
C9: C6 1.516, C10 1.392, C15 1.395
C10: C9 1.392, C11 1.390, H25 1.082
C11: C10 1.390, C12 1.388, H26 1.080
C12: C11 1.388, Cl13 1.730, C14 1.389
Cl13: C12 1.730
C14: C12 1.389, C15 1.388, H27 1.079
C15: C9 1.395, C14 1.388, H28 1.083

**NC(=O)/C(=C\CCO)C1CC1**

atom x y z
N1 -0.851 1.700 1.834
C2 -0.781 1.302 0.542
O3 -1.254 1.991 -0.355
C4 -0.116 -0.020 0.318
C5 0.497 -0.303 -0.841
C6 0.669 0.582 -2.035
C7 -0.369 0.289 -3.119
O8 -1.693 0.444 -2.667
C9 -0.180 -0.990 1.447
C10 0.824 -2.090 1.603
C11 0.849 -0.932 2.561
H12 -0.441 1.156 2.569
H13 -1.291 2.579 2.034
H14 0.910 -1.301 -0.938
H15 0.601 1.631 -1.756
H16 1.658 0.408 -2.464
H17 -0.265 -0.741 -3.467
H18 -0.169 0.946 -3.971
H19 -1.683 1.091 -1.948
H20 -1.184 -1.230 1.775
H21 0.466 -3.039 1.968
H22 1.629 -2.151 0.889
H23 1.656 -0.224 2.445
H24 0.517 -1.101 3.575

Bonds of each atom but hydrogen, with their lengths:
N1: C2 1.354, H12 1.002, H13 1.003
C2: N1 1.354, O3 1.226, C4 1.497
O3: C2 1.226
C4: C2 1.497, C5 1.341, C9 1.490
C5: C4 1.341, C6 1.496, H14 1.084
C6: C5 1.496, C7 1.529, H15 1.088, H16 1.092
C7: C6 1.529, O8 1.408, H17 1.092, H18 1.094
O8: C7 1.408, H19 0.967
C9: C4 1.490, C10 1.497, C11 1.518, H20 1.083
C10: C9 1.497, C11 1.503, H21 1.078, H22 1.078
C11: C9 1.518, C10 1.503, H23 1.080, H24 1.080